**Electron affinities of radicals (computed, gas phase, 298.15 K, ±2 kJ/mol)**

radical: anion | electron affinity (kJ/mol)
CP(C)(=O)CC([O])CCN: CP(C)(=O)CC([O-])CCN | 252.3
[CH2]S(=O)(=O)CC(O)CBr: [CH2-]S(=O)(=O)CC(O)CBr | 260.9
CS(=O)(=O)[CH]C(O)CBr: CS(=O)(=O)[CH-]C(O)CBr | 254.8
CS(=O)(=O)CC([O])CBr: CS(=O)(=O)CC([O-])CBr | 326.3
[CH2]S(=O)(=O)CC(O)CC(F)(F)F: [CH2-]S(=O)(=O)CC(O)CC(F)(F)F | 265.0
CS(=O)(=O)[CH]C(O)CC(F)(F)F: CS(=O)(=O)[CH-]C(O)CC(F)(F)F | 259.3
CS(=O)(=O)CC([O])CC(F)(F)F: CS(=O)(=O)CC([O-])CC(F)(F)F | 314.7
[CH2]S(=O)(=O)CC(O)CC(N)=O: [CH2-]S(=O)(=O)CC(O)CC(N)=O | 270.6
CS(=O)(=O)[CH]C(O)CC(N)=O: CS(=O)(=O)[CH-]C(O)CC(N)=O | 256.8
CS(=O)(=O)CC([O])CC(N)=O: CS(=O)(=O)CC([O-])CC(N)=O | 323.0
CS(=O)(=O)CC(O)[CH]C(N)=O: CS(=O)(=O)CC(O)[CH-]C(N)=O | 234.9
CS(=O)(=O)CC(O)CC([NH])=O: CS(=O)(=O)CC(O)CC([NH-])=O | 360.3